Isomers, calculated (isolated molecules, 298.15 K)

**C11H8N4O3 (±3 kJ/mol)**

| isomer | ΔH relative to the lowest isomer listed (kJ/mol) |
| --- | --- |
| COC#Cc1ccccc1C(=O)Nc1nnno1 | 116.7 |
| C#Cc1cccc(C(=O)O)c1OCn1ncnn1 | 0.0 |

**C13H17FO (±1 kJ/mol)**

| isomer | ΔH relative to the lowest isomer listed (kJ/mol) |
| --- | --- |
| OCC[C@@H]1CC[C@@H](c2ccc(F)cc2)C1 | 0.6 |
| OCC[C@@H]1CC[C@H](c2ccc(F)cc2)C1 | 0.0 |

**C13H12 (±2 kJ/mol)**

| isomer | ΔH relative to the lowest isomer listed (kJ/mol) |
| --- | --- |
| CC#CC(C#CC)c1ccccc1 | 338.9 |
| C=Cc1cccc2cc(C)ccc12 | 30.6 |
| C#CCC=C=CCc1ccccc1 | 350.2 |
| Cc1ccccc1-c1ccccc1 | 0.0 |
| c1ccc2cc(C3CC3)ccc2c1 | 65.7 |
| C#CCC1=C[C@@H]1c1ccc(C)cc1 | 408.1 |
| C#Cc1cccc(/C=C/CC=C)c1 | 282.6 |
| CC#C/C=C\C=C\c1ccccc1 | 238.4 |

**C12H15NOS (±1 kJ/mol)**

| isomer | ΔH relative to the lowest isomer listed (kJ/mol) |
| --- | --- |
| C[S@@](=O)C1=CCC[C@@H]1c1ccc(N)cc1 | 0.0 |
| C[S@@](=O)C1=CCC[C@H]1c1ccc(N)cc1 | 1.5 |

**C6H9F (±1.4 kJ/mol)**

| isomer | ΔH relative to the lowest isomer listed (kJ/mol) |
| --- | --- |
| C=C(/C=C/F)CC | 0.0 |
| C#CC(C)(C)CF | 55.4 |
| C#C[C@@H](C)CCF | 61.4 |
| C#CCC(C)(C)F | 27.4 |

**C5H9NO5 (±0.9 kJ/mol)**

| isomer | ΔH relative to the lowest isomer listed (kJ/mol) |
| --- | --- |
| NC(=O)C[C@@H](O)[C@@H](O)C(=O)O | 5.4 |
| NC(=O)C[C@@H](O)[C@H](O)C(=O)O | 0.0 |

**C5H7NO (±0.7 kJ/mol)**

| isomer | ΔH relative to the lowest isomer listed (kJ/mol) |
| --- | --- |
| N[C@@H]1C=C1[C@@H]1CO1 | 0.0 |
| N[C@@H]1C=C1[C@H]1CO1 | 0.6 |

**C18H30N2O2S (±1.4 kJ/mol)**

| isomer | ΔH relative to the lowest isomer listed (kJ/mol) |
| --- | --- |
| O=C(C[C@@]12CCNCS[C@@H]1CCCO2)[C@]12CCC[C@H]1CNCC2 | 11.0 |
| O=C(C[C@@]12CCNCS[C@@H]1CCCO2)[C@]12CCC[C@@H]1CNCC2 | 12.5 |
| O=C(C[C@@]12CCNCS[C@@H]1CCCO2)[C@@]12CCC[C@H]1CNCC2 | 13.7 |
| O=C(C[C@@]12CCNCS[C@H]1CCCO2)[C@@]12CCC[C@@H]1CNCC2 | 0.0 |